Relaxed molecules: computed positions (Å); atoms in the order of the SMILES, hydrogens last

## C=C[C@H](CCO)N/C=C\[C@@H]1CO1

atom x y z
C1 1.969 0.651 2.234
C2 1.423 1.575 1.442
C3 0.896 1.337 0.054
C4 -0.526 1.905 -0.118
C5 -1.587 1.211 0.720
O6 -1.504 1.512 2.104
N7 0.996 -0.062 -0.310
C8 0.853 -0.391 -1.645
C9 0.383 -1.540 -2.156
C10 -0.179 -2.671 -1.387
C11 -1.566 -2.670 -0.903
O12 -0.479 -2.451 0.002
H13 2.094 -0.371 1.906
H14 2.320 0.911 3.222
H15 1.322 2.593 1.799
H16 1.544 1.890 -0.636
H17 -0.527 2.971 0.122
H18 -0.799 1.804 -1.172
H19 -2.572 1.552 0.407
H20 -1.551 0.128 0.558
H21 -0.671 1.165 2.434
H22 0.496 -0.694 0.300
H23 1.224 0.366 -2.326
H24 0.439 -1.676 -3.227
H25 0.264 -3.645 -1.573
H26 -2.090 -3.604 -0.754
H27 -2.175 -1.796 -1.098

Double bonds: C1=C2, C8=C9

## COc1ccc(/C=N/C(=O)CS(C)(=O)=O)cc1

atom x y z
C1 -3.752 4.537 0.221
O2 -2.584 4.322 -0.553
C3 -2.009 3.101 -0.475
C4 -0.853 2.930 -1.250
C5 -0.188 1.725 -1.242
C6 -0.661 0.659 -0.462
C7 0.020 -0.627 -0.428
N8 1.100 -0.852 -1.072
C9 1.658 -2.122 -1.025
O10 1.158 -3.107 -1.522
C11 3.003 -2.181 -0.331
S12 2.788 -2.876 1.301
C13 2.490 -4.585 0.994
O14 1.592 -2.300 1.848
O15 4.033 -2.745 1.995
C16 -1.808 0.840 0.302
C17 -2.490 2.053 0.305
H18 -4.552 3.860 -0.082
H19 -3.547 4.409 1.284
H20 -4.051 5.562 0.029
H21 -0.505 3.763 -1.843
H22 0.706 1.584 -1.834
H23 -0.424 -1.401 0.201
H24 3.705 -2.809 -0.876
H25 3.425 -1.194 -0.158
H26 3.394 -5.032 0.589
H27 1.658 -4.680 0.302
H28 2.248 -5.018 1.962
H29 -2.175 0.023 0.910
H30 -3.377 2.165 0.908

Double bonds: C7=N8, C9=O10, S12=O14, S12=O15
Aromatic bonds: C3:C4, C3:C17, C4:C5, C5:C6, C6:C16, C16:C17

## O=C[C@H](/C=C\C(F)F)c1ccncc1

atom x y z
O1 -1.750 0.972 -1.669
C2 -0.659 0.477 -1.561
C3 -0.182 -0.349 -0.369
C4 -1.219 -0.496 0.715
C5 -2.452 -0.983 0.584
C6 -3.079 -1.486 -0.675
F7 -3.972 -2.465 -0.369
F8 -2.151 -2.046 -1.504
C9 1.093 0.280 0.139
C10 1.080 1.565 0.680
C11 2.273 2.121 1.124
N12 3.452 1.494 1.065
C13 3.455 0.267 0.542
C14 2.315 -0.375 0.068
H15 0.105 0.602 -2.347
H16 0.065 -1.329 -0.786
H17 -0.919 -0.159 1.699
H18 -3.106 -1.016 1.444
H19 -3.599 -0.714 -1.239
H20 0.158 2.126 0.754
H21 2.285 3.116 1.546
H22 4.415 -0.229 0.501
H23 2.385 -1.373 -0.342

Double bonds: O1=C2, C4=C5
Aromatic bonds: C9:C10, C9:C14, C10:C11, C11:N12, N12:C13, C13:C14